## Calculated reaction enthalpies from bond strengths (isolated molecules, 298.15 K, bond dissociation enthalpies in kJ/mol, from a machine-learned potential, ±3 kJ/mol)

CC(=O)NCNc1cccc(S(C)(=O)=O)c1 + C → CNCNC(C)=O + CS(=O)(=O)c1ccccc1: ΔH 59.0 kJ/mol
  broken: N-C in CC(=O)NCNc1cccc(S(C)(=O)=O)c1 438.2, C-H in C 438.0
  formed: N-C in CNCNC(C)=O 343.5, C-H in CS(=O)(=O)c1ccccc1 473.7

CC(=O)NCNc1cccc(S)c1 + C → CNCNC(C)=O + Sc1ccccc1: ΔH 53.6 kJ/mol
  broken: N-C in CC(=O)NCNc1cccc(S)c1 430.1, C-H in C 438.0
  formed: N-C in CNCNC(C)=O 343.5, C-H in Sc1ccccc1 471.0